**Enthalpies of isomers, computed (gas phase, 298.15 K)**

C9H11NO4 (±0.6 kcal/mol)

| isomer | relative enthalpy (kcal/mol) |
| --- | --- |
| NC(=O)[C@@H](O)CC(=O)Cc1ccco1 | 17.8 |
| C=CC[C@@H]1C(=O)NC(=O)[C@H]1OC(C)=O | 1.5 |
| C=C(C)[C@@H]1C(=O)NC(=O)[C@H]1OC(C)=O | 0.0 |

C7H16NO5P (±0.6 kcal/mol)

| isomer | relative enthalpy (kcal/mol) |
| --- | --- |
| COP(=O)(OC)O[C@@H]1C[C@H](CN)CO1 | 0.0 |
| COP(=O)(CC(=O)OCN(C)C)OC | 11.0 |

C7H13NO2S (±0.2 kcal/mol)

| isomer | relative enthalpy (kcal/mol) |
| --- | --- |
| CO[C@@H]1NC[C@H]2CCO[C@H]2S1 | 0.0 |
| CO[C@@H]1NC[C@@H]2CCO[C@H]2S1 | 3.5 |
| CO[C@@H]1NC[C@H]2CCO[C@@H]2S1 | 4.3 |
| CO[C@@H]1NC[C@@H]2CCO[C@@H]2S1 | 1.1 |